## Conformers of COC(=O)NS(=O)(=O)c1[nH]c(C#N)nc1F, computed (isolated molecules, atoms numbered as in the SMILES, hydrogens last, machine-learned potential, ±0.1 kcal/mol)

| conformer | shape | ΔE (kcal/mol) |
| --- | --- | --- |
| 1 | C1-O2-C3-O4 1°; O2-C3-N5-S6 -173°; C3-N5-S6-O7 -179°; N5-S6-C9-N10 78°; hydrogen bond N10-H···O4 2.17 Å | 0.00 |
| 2 | C1-O2-C3-O4 -2°; O2-C3-N5-S6 -4°; C3-N5-S6-O7 178°; N5-S6-C9-N10 -110° | 2.30 |
| 3 | C1-O2-C3-O4 -4°; O2-C3-N5-S6 -18°; C3-N5-S6-O7 -43°; N5-S6-C9-N10 88° | 3.00 |